## Calculated acidities (isolated molecules, 298.15 K, from a machine-learned potential, ±0.6 kcal/mol)

### C#CCC=CNC(C=C)C(=O)OC

| ion formed | atom | deprotonation enthalpy (kcal/mol) |
| --- | --- | --- |
| C#CCC=CN[C-](C=C)C(=O)OC | C | 348.8 |
| C#CCC=C[N-]C(C=C)C(=O)OC | N | 359.6 |
| [C-]#CCC=CNC(C=C)C(=O)OC | C | 371.4 |

### O=C(Cc1ccccc1)OCO

| ion formed | atom | deprotonation enthalpy (kcal/mol) |
| --- | --- | --- |
| O=C([CH-]c1ccccc1)OCO | C | 345.5 |

### [N-]=[N+]=Nc1cccc(CC(=O)O)c1

| ion formed | atom | deprotonation enthalpy (kcal/mol) |
| --- | --- | --- |
| [N-]=[N+]=Nc1cccc(CC(=O)[O-])c1 | O | 337.1 |
| [N-]=[N+]=Nc1cccc([CH-]C(=O)O)c1 | C | 345.9 |